**Calculated conformers (isolated molecules, atoms numbered as in the SMILES, hydrogens last, ±0.4 kJ/mol)**

**N#CC(O)(C#N)C[SiH3]**

{"conformer": "1", "shape": "C2-C3-O4-H9 -60°; C2-C3-C7-Si8 -70°", "relative_energy_kj_per_mol": 0.00}
{"conformer": "2", "shape": "C2-C3-O4-H9 -60°; C2-C3-C7-Si8 60°", "relative_energy_kj_per_mol": 1.31}
{"conformer": "3", "shape": "C2-C3-O4-H9 -178°; C2-C3-C7-Si8 -71°", "relative_energy_kj_per_mol": 7.85}
{"conformer": "4", "shape": "C2-C3-O4-H9 65°; C2-C3-C7-Si8 60°", "relative_energy_kj_per_mol": 8.18}

14
N#CC(O)(C#N)C[SiH3] conformer 1, 0.00 kJ/mol
N 0.4337 0.4362 2.7655
C 0.3842 0.6025 1.6229
C 0.3377 0.7924 0.1517
O 1.5416 0.3653 -0.4423
C 0.1103 2.2329 -0.1178
N -0.0614 3.3501 -0.3599
C -0.7866 -0.0472 -0.4544
Si -0.4478 -1.9088 -0.4208
H 2.2762 0.8770 -0.0893
H -1.7143 0.1730 0.0741
H -0.9157 0.2738 -1.4889
H -1.7360 -2.5774 -0.6780
H 0.5153 -2.2765 -1.4689
H 0.0628 -2.2935 0.9060

14
N#CC(O)(C#N)C[SiH3] conformer 2, 1.31 kJ/mol
N 1.3124 -1.7186 1.8054
C 1.1130 -1.0650 0.8732
C 0.8540 -0.2609 -0.3469
O 1.4930 -0.8458 -1.4586
C 1.3752 1.1098 -0.1202
N 1.7867 2.1795 0.0289
C -0.6408 -0.2215 -0.6500
Si -1.7829 0.5157 0.6620
H 2.4425 -0.8763 -1.3029
H -0.9456 -1.2497 -0.8514
H -0.7570 0.3392 -1.5788
H -1.4070 1.9153 0.9234
H -1.6960 -0.2712 1.9035
H -3.1475 0.4496 0.1124

14
N#CC(O)(C#N)C[SiH3] conformer 3, 7.85 kJ/mol
N -1.5171 2.2404 -1.0670
C -1.2782 1.1926 -0.6444
C -0.9255 -0.1173 -0.0587
O -0.8210 -1.0149 -1.1436
C -2.0209 -0.5376 0.8495
N -2.8251 -0.9241 1.5845
C 0.3851 0.0008 0.7316
Si 1.9101 0.2395 -0.3625
H -0.6293 -1.8899 -0.7915
H 0.5050 -0.9100 1.3229
H 0.2992 0.8249 1.4412
H 1.6501 1.2869 -1.3625
H 2.2519 -1.0304 -1.0250
H 3.0157 0.6390 0.5256

14
N#CC(O)(C#N)C[SiH3] conformer 4, 8.18 kJ/mol
N 2.3198 0.7384 -1.4340
C 1.2181 0.7667 -1.0856
C -0.2131 0.7230 -0.6916
O -1.0259 1.0560 -1.7959
C -0.4609 1.7745 0.3169
N -0.6569 2.5562 1.1442
C -0.5463 -0.6541 -0.1078
Si 0.3965 -1.2063 1.4391
H -0.9116 0.3727 -2.4634
H -0.3680 -1.3927 -0.8938
H -1.6159 -0.6539 0.1084
H 0.1454 -0.2611 2.5385
H -0.1176 -2.5428 1.7840
H 1.8364 -1.2768 1.1409

**C=CCC/C=C/C(F)F**

{"conformer": "1", "shape": "C1-C2-C3-C4 117°; C2-C3-C4-C5 178°; C3-C4-C5-C6 117°; C5-C6-C7-F8 121°", "relative_energy_kj_per_mol": 0.00}
{"conformer": "2", "shape": "C1-C2-C3-C4 -116°; C2-C3-C4-C5 -178°; C3-C4-C5-C6 0°; C5-C6-C7-F8 122°", "relative_energy_kj_per_mol": 0.30}
{"conformer": "3", "shape": "C1-C2-C3-C4 -118°; C2-C3-C4-C5 -66°; C3-C4-C5-C6 117°; C5-C6-C7-F8 121°", "relative_energy_kj_per_mol": 0.50}
{"conformer": "4", "shape": "C1-C2-C3-C4 121°; C2-C3-C4-C5 -65°; C3-C4-C5-C6 122°; C5-C6-C7-F8 123°", "relative_energy_kj_per_mol": 0.79}
{"conformer": "5", "shape": "C1-C2-C3-C4 129°; C2-C3-C4-C5 -71°; C3-C4-C5-C6 -7°; C5-C6-C7-F8 119°", "relative_energy_kj_per_mol": 3.28}

19
C=CCC/C=C/C(F)F conformer 1, 0.00 kJ/mol
C -2.6726 -0.9909 2.2025
C -2.4714 -0.5482 0.9627
C -1.2889 0.2632 0.5381
C -0.4415 -0.4652 -0.5125
C 0.7084 0.3712 -0.9687
C 1.9904 0.0531 -0.8045
C 3.0820 0.9493 -1.2568
F 3.8736 1.3036 -0.2051
F 3.8938 0.3047 -2.1413
H -1.9726 -0.7655 2.9966
H -3.5395 -1.5830 2.4567
H -3.1919 -0.7941 0.1890
H -0.6704 0.4987 1.4054
H -1.6275 1.2138 0.1165
H -0.0781 -1.4073 -0.1009
H -1.0762 -0.7090 -1.3688
H 0.4632 1.3171 -1.4448
H 2.2971 -0.8727 -0.3333
H 2.7220 1.8614 -1.7309

19
C=CCC/C=C/C(F)F conformer 2, 0.30 kJ/mol
C 2.0816 0.6674 -2.7836
C 2.0629 0.1755 -1.5463
C 0.8186 -0.1841 -0.7973
C 0.6447 0.6831 0.4453
C -0.5565 0.3676 1.2796
C -1.4550 -0.5839 1.0332
C -2.6117 -0.8055 1.9343
F -3.7822 -0.6724 1.2489
F -2.6007 -2.0791 2.4198
H 1.1653 0.8236 -3.3380
H 3.0094 0.9238 -3.2737
H 3.0014 0.0337 -1.0199
H -0.0470 -0.0729 -1.4530
H 0.8637 -1.2337 -0.4949
H 0.5962 1.7342 0.1484
H 1.5344 0.6006 1.0770
H -0.6937 0.9843 2.1631
H -1.3946 -1.2407 0.1756
H -2.6369 -0.1215 2.7815

19
C=CCC/C=C/C(F)F conformer 3, 0.50 kJ/mol
C -3.1128 0.2748 -0.0284
C -1.9010 -0.2515 -0.1982
C -1.1908 -1.0694 0.8343
C 0.1206 -0.4204 1.3019
C 1.1372 -0.3485 0.2096
C 1.6417 0.7769 -0.2912
C 2.6361 0.7638 -1.3910
F 2.1649 1.4578 -2.4656
F 3.7828 1.3914 -1.0080
H -3.6667 0.1216 0.8890
H -3.5827 0.8676 -0.7994
H -1.3727 -0.0726 -1.1283
H -0.9652 -2.0599 0.4290
H -1.8457 -1.2166 1.6937
H 0.5266 -1.0116 2.1257
H -0.0827 0.5807 1.6838
H 1.4660 -1.2965 -0.2086
H 1.3493 1.7522 0.0778
H 2.8950 -0.2397 -1.7260

19
C=CCC/C=C/C(F)F conformer 4, 0.79 kJ/mol
C 2.3026 1.0796 -0.9454
C 1.4974 0.1235 -1.4036
C 1.3069 -1.2115 -0.7554
C -0.1559 -1.4734 -0.3710
C -0.6411 -0.5268 0.6779
C -1.6803 0.2936 0.5452
C -2.0950 1.2099 1.6348
F -2.0903 2.5013 1.2002
F -3.3761 0.9453 2.0200
H 2.8895 0.9350 -0.0475
H 2.3980 2.0276 -1.4539
H 0.9201 0.3059 -2.3046
H 1.6275 -1.9999 -1.4400
H 1.9393 -1.2810 0.1322
H -0.2404 -2.4960 0.0031
H -0.7909 -1.4000 -1.2556
H -0.0814 -0.5116 1.6095
H -2.2717 0.3316 -0.3615
H -1.4580 1.1469 2.5158

**C=CCC/C=C\C(F)F**

{"conformer": "1", "shape": "C1-C2-C3-C4 116°; C2-C3-C4-C5 67°; C3-C4-C5-C6 -103°; C5-C6-C7-F8 122°", "relative_energy_kj_per_mol": 0.00}
{"conformer": "2", "shape": "C1-C2-C3-C4 118°; C2-C3-C4-C5 177°; C3-C4-C5-C6 112°; C5-C6-C7-F8 117°", "relative_energy_kj_per_mol": 1.17}
{"conformer": "3", "shape": "C1-C2-C3-C4 117°; C2-C3-C4-C5 -179°; C3-C4-C5-C6 -113°; C5-C6-C7-F8 125°", "relative_energy_kj_per_mol": 1.72}
{"conformer": "4", "shape": "C1-C2-C3-C4 117°; C2-C3-C4-C5 -64°; C3-C4-C5-C6 -116°; C5-C6-C7-F8 115°", "relative_energy_kj_per_mol": 1.76}
{"conformer": "5", "shape": "C1-C2-C3-C4 -1°; C2-C3-C4-C5 177°; C3-C4-C5-C6 113°; C5-C6-C7-F8 118°", "relative_energy_kj_per_mol": 2.09}

19
C=CCC/C=C\C(F)F conformer 1, 0.00 kJ/mol
C -2.5130 -0.8450 -0.6156
C -1.6289 0.0798 -0.2437
C -1.1906 0.2999 1.1702
C 0.3033 -0.0067 1.3696
C 1.1783 0.9615 0.6331
C 1.8295 0.7613 -0.5137
C 1.8033 -0.4991 -1.2989
F 1.3521 -0.2388 -2.5600
F 3.0670 -0.9905 -1.4393
H -2.9906 -1.4896 0.1112
H -2.7856 -0.9774 -1.6524
H -1.1694 0.7055 -1.0012
H -1.7771 -0.3345 1.8358
H -1.3776 1.3370 1.4612
H 0.4984 -1.0345 1.0671
H 0.5364 0.0608 2.4333
H 1.2606 1.9454 1.0823
H 2.4236 1.5509 -0.9556
H 1.1805 -1.2860 -0.8833

19
C=CCC/C=C\C(F)F conformer 2, 1.17 kJ/mol
C 2.6552 -0.4728 1.8539
C 1.9119 -1.1936 1.0164
C 0.4399 -1.0084 0.8257
C 0.0993 -0.5876 -0.6100
C -1.3794 -0.4759 -0.8112
C -2.0925 0.6311 -1.0239
C -1.5342 2.0042 -1.1151
F -1.7525 2.5191 -2.3587
F -2.1892 2.8222 -0.2428
H 2.2113 0.2963 2.4725
H 3.7190 -0.6347 1.9476
H 2.3863 -1.9576 0.4086
H 0.0683 -0.2552 1.5222
H -0.0846 -1.9408 1.0519
H 0.4907 -1.3395 -1.2997
H 0.6141 0.3432 -0.8421
H -1.9251 -1.4114 -0.7498
H -3.1673 0.5794 -1.1401
H -0.4712 2.0822 -0.9054

19
C=CCC/C=C\C(F)F conformer 3, 1.72 kJ/mol
C -0.9206 -3.3400 0.7688
C -0.9312 -2.2110 0.0627
C -0.6745 -0.8526 0.6333
C 0.5783 -0.2065 0.0263
C 0.8468 1.1391 0.6239
C 0.7761 2.3305 0.0280
C 0.4144 2.5573 -1.3940
F -0.6266 3.4348 -1.4675
F 1.4538 3.1414 -2.0552
H -1.1012 -4.2976 0.3028
H -0.7340 -3.3320 1.8348
H -1.1221 -2.2578 -1.0048
H -1.5290 -0.1993 0.4408
H -0.5627 -0.9239 1.7170
H 1.4329 -0.8570 0.2237
H 0.4716 -0.1543 -1.0566
H 1.1104 1.1296 1.6762
H 0.9855 3.2353 0.5836
H 0.1320 1.6639 -1.9439

19
C=CCC/C=C\C(F)F conformer 4, 1.76 kJ/mol
C -2.0592 1.1978 -1.8604
C -2.1008 0.8465 -0.5765
C -1.5070 -0.4097 -0.0203
C -0.3854 -0.1366 0.9954
C 0.7769 0.5599 0.3597
C 2.0230 0.1063 0.2134
C 2.5233 -1.2096 0.6852
F 2.8695 -1.9861 -0.3824
F 3.6610 -1.0361 1.4149
H -2.5051 2.1185 -2.2079
H -1.5808 0.5660 -2.5974
H -2.5861 1.5059 0.1368
H -2.2880 -0.9860 0.4805
H -1.1178 -1.0242 -0.8337
H -0.7817 0.4984 1.7921
H -0.0886 -1.0754 1.4587
H 0.5550 1.5357 -0.0564
H 2.7672 0.7063 -0.2944
H 1.8246 -1.7775 1.2928

**CP(C)C[C@@H](C=O)CCl**

{"conformer": "1", "shape": "C1-P2-C4-C5 -180°; P2-C4-C5-C6 74°; C4-C5-C6-O7 125°; C4-C5-C8-Cl9 67°", "relative_energy_kj_per_mol": 0.00}
{"conformer": "2", "shape": "C1-P2-C4-C5 -176°; P2-C4-C5-C6 -70°; C4-C5-C6-O7 127°; C4-C5-C8-Cl9 62°", "relative_energy_kj_per_mol": 0.92}
{"conformer": "3", "shape": "C1-P2-C4-C5 -179°; P2-C4-C5-C6 172°; C4-C5-C6-O7 -126°; C4-C5-C8-Cl9 -61°", "relative_energy_kj_per_mol": 3.13}
{"conformer": "4", "shape": "C1-P2-C4-C5 -180°; P2-C4-C5-C6 63°; C4-C5-C6-O7 80°; C4-C5-C8-Cl9 173°", "relative_energy_kj_per_mol": 3.96}
{"conformer": "5", "shape": "C1-P2-C4-C5 -175°; P2-C4-C5-C6 -79°; C4-C5-C6-O7 -24°; C4-C5-C8-Cl9 164°", "relative_energy_kj_per_mol": 6.32}

**COC(=O)c1ncns1**

{"conformer": "1", "shape": "C1-O2-C3-O4 0°; O2-C3-C5-N6 0°", "relative_energy_kj_per_mol": 0.00}
{"conformer": "2", "shape": "C1-O2-C3-O4 0°; O2-C3-C5-N6 -179°", "relative_energy_kj_per_mol": 2.42}
{"conformer": "3", "shape": "C1-O2-C3-O4 -178°; O2-C3-C5-N6 2°", "relative_energy_kj_per_mol": 28.24}

13
COC(=O)c1ncns1 conformer 1, 0.00 kJ/mol
C -0.9459 -2.0619 1.4119
O -0.7126 -0.7596 0.8545
C 0.2588 -0.7197 -0.0456
O 0.9250 -1.6600 -0.4032
C 0.4676 0.6420 -0.6012
N -0.1902 1.7291 -0.2856
C 0.3227 2.7506 -1.0236
N 1.3094 2.5182 -1.8648
S 1.6728 0.9217 -1.7771
H -1.7516 -1.9268 2.1226
H -0.0483 -2.4241 1.9051
H -1.2320 -2.7571 0.6277
H -0.0758 3.7476 -0.9207

13
COC(=O)c1ncns1 conformer 2, 2.42 kJ/mol
C 0.9620 2.4437 0.6539
O 0.7957 1.1592 0.0367
C -0.2617 0.4656 0.4816
O -1.0315 0.8404 1.3189
C -0.3339 -0.8440 -0.2229
N -1.2738 -1.7309 -0.0152
C -1.0260 -2.7971 -0.8217
N 0.0231 -2.7865 -1.6188
S 0.8001 -1.3614 -1.3912
H 1.8498 2.8685 0.2022
H 1.0896 2.3277 1.7264
H 0.0923 3.0649 0.4595
H -1.6859 -3.6502 -0.8094

13
COC(=O)c1ncns1 conformer 3, 28.24 kJ/mol
C -0.0715 -1.6311 1.3192
O -1.0761 -0.6341 1.5670
C -1.1821 0.4838 0.8580
O -2.0256 1.3004 1.1296
C -0.2761 0.7755 -0.2960
N 0.6897 0.0589 -0.8188
C 1.2098 0.7570 -1.8663
N 0.7136 1.9366 -2.1698
S -0.4961 2.2607 -1.1134
H -0.1854 -2.0579 0.3289
H 0.9233 -1.2111 1.4228
H -0.2470 -2.3823 2.0804
H 2.0235 0.3438 -2.4415

**CC(=O)[C@@](C)(O)C#N**

{"conformer": "1", "shape": "C1-C2-C4-C5 56°; C2-C4-O6-H15 7°; hydrogen bond O6-H···O3 1.95 Å", "relative_energy_kj_per_mol": 0.00}
{"conformer": "2", "shape": "C1-C2-C4-C5 -163°; C2-C4-O6-H15 -180°", "relative_energy_kj_per_mol": 14.16}
{"conformer": "3", "shape": "C1-C2-C4-C5 -163°; C2-C4-O6-H15 75°", "relative_energy_kj_per_mol": 17.68}
{"conformer": "4", "shape": "C1-C2-C4-C5 -96°; C2-C4-O6-H15 78°", "relative_energy_kj_per_mol": 18.15}

15
CC(=O)[C@@](C)(O)C#N conformer 1, 0.00 kJ/mol
C -0.2856 1.8168 0.0253
C -0.6174 0.5179 0.6914
O -1.2175 0.4343 1.7368
C -0.1447 -0.7981 0.0278
C 1.3674 -0.7869 -0.1792
O -0.5021 -1.8761 0.8369
C -0.8252 -0.8926 -1.2863
N -1.3403 -0.9210 -2.3213
H -0.8893 2.6075 0.4580
H 0.7689 2.0397 0.1902
H -0.4490 1.7565 -1.0493
H 1.6670 -0.0269 -0.8972
H 1.6720 -1.7622 -0.5491
H 1.8536 -0.6050 0.7773
H -1.0577 -1.5040 1.5388

15
CC(=O)[C@@](C)(O)C#N conformer 2, 14.16 kJ/mol
C 0.3681 -2.0691 0.0119
C -0.5624 -0.8956 0.0748
O -1.7589 -0.9875 0.1788
C 0.0927 0.5079 -0.0160
C -0.8526 1.5892 0.4710
O 1.2760 0.4282 0.7564
C 0.4368 0.7322 -1.4397
N 0.7158 0.9070 -2.5487
H -0.2152 -2.9802 -0.0659
H 1.0407 -1.9694 -0.8393
H 0.9867 -2.0894 0.9071
H -1.7642 1.5888 -0.1194
H -0.3738 2.5638 0.3881
H -1.1046 1.3920 1.5096
H 1.7149 1.2823 0.7314

15
CC(=O)[C@@](C)(O)C#N conformer 3, 17.68 kJ/mol
C -1.2521 -0.5992 1.4720
C -0.1852 -0.8804 0.4501
O 0.2986 -1.9705 0.2818
C 0.2728 0.3231 -0.4201
C 1.0054 -0.1456 -1.6595
O -0.8520 1.0743 -0.8447
C 1.1499 1.1596 0.4259
N 1.7937 1.8159 1.1283
H -1.3384 -1.4507 2.1383
H -1.0136 0.2977 2.0450
H -2.2032 -0.4355 0.9664
H 1.8467 -0.7732 -1.3837
H 1.3504 0.7175 -2.2218
H 0.3169 -0.7258 -2.2683
H -1.1899 1.5926 -0.1098

15
CC(=O)[C@@](C)(O)C#N conformer 4, 18.15 kJ/mol
C 1.8612 -0.0198 0.6817
C 0.4431 0.4537 0.8145
O 0.0982 1.3415 1.5531
C -0.5997 -0.2138 -0.1132
C -0.7774 0.6878 -1.3286
O -0.1722 -1.4728 -0.5943
C -1.8734 -0.3525 0.6174
N -2.8660 -0.5325 1.1821
H 2.5116 0.6624 1.2190
H 1.9541 -1.0219 1.0997
H 2.1485 -0.0907 -0.3656
H -1.0995 1.6767 -1.0138
H -1.5173 0.2513 -1.9940
H 0.1730 0.7619 -1.8542
H -0.2842 -2.1313 0.0962